# Conformers of COC(=O)[C@H]1C[C@@H](S(C)(=O)=O)CC[C@H]1CN (calculated, gas phase, atoms numbered as in the SMILES, hydrogens last, machine-learned potential, ±0.4 kJ/mol)

conformer: shape | energy above the lowest (kJ/mol)
1: C1-O2-C3-O4 6°; O2-C3-C5-C6 7°; C6-C7-S8-C9 -61°; C13-C14-C15-N16 173°; C14-C15-N16-H34 -178°; C3 on C5 equatorial; S8 on C7 equatorial; C15 on C14 axial | 0.00
2: C1-O2-C3-O4 -1°; O2-C3-C5-C6 173°; C6-C7-S8-C9 -175°; C13-C14-C15-N16 -63°; C14-C15-N16-H34 -70°; C3 on C5 equatorial; S8 on C7 equatorial; C15 on C14 axial | 2.46
3: C1-O2-C3-O4 -1°; O2-C3-C5-C6 150°; C6-C7-S8-C9 65°; C13-C14-C15-N16 72°; C14-C15-N16-H34 -162°; C3 on C5 equatorial; S8 on C7 equatorial; C15 on C14 axial | 3.00
4: C1-O2-C3-O4 0°; O2-C3-C5-C6 26°; C6-C7-S8-C9 -175°; C13-C14-C15-N16 -68°; C14-C15-N16-H34 -70°; C3 on C5 equatorial; S8 on C7 equatorial; C15 on C14 axial | 3.82
5: C1-O2-C3-O4 1°; O2-C3-C5-C6 -2°; C6-C7-S8-C9 -64°; C13-C14-C15-N16 -65°; C14-C15-N16-H34 173°; C3 on C5 equatorial; S8 on C7 equatorial; C15 on C14 axial | 4.03